Effects of one substituent, computed (gas phase)

Length of the C=O bond

substituent: molecule, length of the C=O bond (Å)
cyano: CC(=C=O)CC#N, 1.164
methoxy: COCC(C)=C=O, 1.166
hydroxymethyl: CC(=C=O)CCO, 1.166
4-nitrophenyl: CC(=C=O)Cc1ccc([N+](=O)[O-])cc1, 1.167
trimethylsilyl: CC(=C=O)C[Si](C)(C)C, 1.170

substituent: molecule, length of the C=O bond (Å)
trifluoromethyl: O=CN(CCC(=O)O)CC(F)(F)F, 1.211
chloro: O=CN(CCl)CCC(=O)O, 1.212
methoxycarbonyl: COC(=O)CN(C=O)CCC(=O)O, 1.214
4-chlorophenyl: O=CN(CCC(=O)O)Cc1ccc(Cl)cc1, 1.217
silyl: O=CN(C[SiH3])CCC(=O)O, 1.219

Length of the N:N bond

substituent: molecule, length of the N:N bond (Å)
H: CC(=O)c1ccn[nH]1, 1.333
tert-butyl: CC(=O)c1cc(C(C)(C)C)n[nH]1, 1.333
chloro: CC(=O)c1cc(Cl)n[nH]1, 1.335
bromo: CC(=O)c1cc(Br)n[nH]1, 1.336
acetamido: CC(=O)Nc1cc(C(C)=O)[nH]n1, 1.337